Calculated enthalpies of isomers (isolated molecules, 298.15 K)

C11H14O (±0.5 kcal/mol):

isomer: enthalpy above the lowest of these (kcal/mol)
- CC(C)(C)c1ccccc1C=O: 0.0
- C=CCOc1cccc(CC)c1: 16.7
- C#C/C(=C\C=C)C(=O)C(C)(C)C: 54.1
- CC(C)(C)[C@@H]1C=C1c1ccco1: 57.6

C7H17N3O3S (±0.2 kcal/mol):

- NS(=O)(=O)[C@@H]1CCC[C@@H](NO)CNC1: 0.0
- NS(=O)(=O)[C@@H]1CCC[C@H](NO)CNC1: 0.3

C8H16NP (±0.5 kcal/mol):

- CC(C)/N=C/C=C/P(C)C: 0.0
- C=C/C=C/N(C)CP(C)C: 13.3

C3H8NO5P (±0.5 kcal/mol):

- CC(=O)NCOP(=O)(O)O: 0.0
- NCCC(=O)OP(=O)(O)O: 5.5
- COP(OC)OC[N+](=O)[O-]: 145.0

C10H19NO (±0.2 kcal/mol):

- C=C[C@@H](CN)C[C@@H](C=C)CCO: 0.0
- C=C[C@H](CCO)C[C@@H](C=C)CN: 2.2

C13H24OS (±0.2 kcal/mol):

- C[C@@H]1CCC[C@H]2CC[C@@H](CCO)S[C@@H]2C1: 0.0
- C[C@@H]1CCC[C@H]2CC[C@H](CCO)S[C@@H]2C1: 0.4
- C[C@@H]1CCC[C@@H]2CC[C@@H](CCO)S[C@H]2C1: 0.5
- C[C@@H]1CCC[C@H]2CC[C@@H](CCO)S[C@H]2C1: 5.3

C7H13NO (±0.19 kcal/mol):

- CC(C)/C=C/C(=O)CN: 0.0
- CC(C)/C=C\C(=O)CN: 1.7

C12H22N2O2 (±0.3 kcal/mol):

- CC[C@@H]1CC[C@H](C(=O)O[C@H]2CCNC2)CN1: 0.0
- CC[C@@H]1CC[C@H](C(=O)O[C@@H]2CCNC2)CN1: 0.9
- CC[C@@H]1CC[C@@H](C(=O)O[C@H]2CCNC2)CN1: 0.9
- CC[C@@H]1CC[C@@H](C(=O)O[C@@H]2CCNC2)CN1: 1.0